**Conformers, calculated (gas phase, atoms numbered as in the SMILES, hydrogens last, from a machine-learned potential, ±0.4 kJ/mol)**

COC(=O)[C@H]1N[C@H]1[Si](C)(C)C

| conformer | shape | ΔE (kJ/mol) |
| --- | --- | --- |
| 1 | C1-O2-C3-O4 -1°; O2-C3-C5-N6 164°; N6-C7-Si8-C9 119° | 0.0 |
| 2 | C1-O2-C3-O4 1°; O2-C3-C5-N6 -17°; N6-C7-Si8-C9 -124° | 9.2 |
| 3 | C1-O2-C3-O4 2°; O2-C3-C5-N6 2°; N6-C7-Si8-C9 156° | 15.2 |

COC(=O)[C@H]1N[C@H]1c1ccc(C(F)(F)F)cc1

| conformer | shape | ΔE (kJ/mol) |
| --- | --- | --- |
| 1 | C1-O2-C3-O4 -1°; O2-C3-C5-N6 174°; N6-C7-C8-C9 178°; C10-C11-C12-F13 88° | 0.0 |
| 2 | C1-O2-C3-O4 0°; O2-C3-C5-N6 171°; N6-C7-C8-C9 154°; C10-C11-C12-F13 18° | 0.4 |
| 3 | C1-O2-C3-O4 0°; O2-C3-C5-N6 172°; N6-C7-C8-C9 -34°; C10-C11-C12-F13 -36° | 0.5 |
| 4 | C1-O2-C3-O4 5°; O2-C3-C5-N6 -6°; N6-C7-C8-C9 -45°; C10-C11-C12-F13 -154° | 4.8 |
| 5 | C1-O2-C3-O4 -171°; O2-C3-C5-N6 -175°; N6-C7-C8-C9 8°; C10-C11-C12-F13 120°; hydrogen bond N6-H···O4 2.30 Å | 29.5 |

COC(=O)[C@H]1N[C@H]1c1ccc(C)cc1

| conformer | shape | ΔE (kJ/mol) |
| --- | --- | --- |
| 1 | C1-O2-C3-O4 -1°; O2-C3-C5-N6 175°; N6-C7-C8-C9 2° | 0.0 |
| 2 | C1-O2-C3-O4 -1°; O2-C3-C5-N6 172°; N6-C7-C8-C9 -35° | 0.1 |
| 3 | C1-O2-C3-O4 -1°; O2-C3-C5-N6 173°; N6-C7-C8-C9 -40° | 0.1 |
| 4 | C1-O2-C3-O4 -1°; O2-C3-C5-N6 174°; N6-C7-C8-C9 -40° | 0.2 |
| 5 | C1-O2-C3-O4 6°; O2-C3-C5-N6 -6°; N6-C7-C8-C9 -43° | 3.8 |

COC(=O)[C@H]1N[C@H]1c1ccc(N)cc1

| conformer | shape | ΔE (kJ/mol) |
| --- | --- | --- |
| 1 | C1-O2-C3-O4 -1°; O2-C3-C5-N6 174°; N6-C7-C8-C9 162°; C10-C11-N12-H23 157° | 0.0 |
| 2 | C1-O2-C3-O4 6°; O2-C3-C5-N6 -5°; N6-C7-C8-C9 -47°; C10-C11-N12-H23 27° | 3.6 |
| 3 | C1-O2-C3-O4 -2°; O2-C3-C5-N6 178°; N6-C7-C8-C9 5°; C10-C11-N12-H23 27° | 7.2 |
| 4 | C1-O2-C3-O4 4°; O2-C3-C5-N6 -6°; N6-C7-C8-C9 -9°; C10-C11-N12-H23 27° | 7.9 |

COC(=O)[C@H]1N[C@@H]1c1ccc(N)cc1

| conformer | shape | ΔE (kJ/mol) |
| --- | --- | --- |
| 1 | C1-O2-C3-O4 0°; O2-C3-C5-N6 160°; N6-C7-C8-C9 170°; C10-C11-N12-H23 -156° | 0.0 |
| 2 | C1-O2-C3-O4 -1°; O2-C3-C5-N6 159°; N6-C7-C8-C9 -13°; C10-C11-N12-H23 -27° | 0.2 |
| 3 | C1-O2-C3-O4 1°; O2-C3-C5-N6 -23°; N6-C7-C8-C9 166°; C10-C11-N12-H23 27° | 7.7 |
| 4 | C1-O2-C3-O4 1°; O2-C3-C5-N6 -21°; N6-C7-C8-C9 -11°; C10-C11-N12-H23 156° | 7.9 |
| 5 | C1-O2-C3-O4 0°; O2-C3-C5-N6 141°; N6-C7-C8-C9 -119°; C10-C11-N12-H23 26° | 21.9 |

COC(=O)[C@H]1N[C@@H]1c1cccs1

| conformer | shape | ΔE (kJ/mol) |
| --- | --- | --- |
| 1 | C1-O2-C3-O4 0°; O2-C3-C5-N6 161°; N6-C7-C8-C9 172° | 0.0 |
| 2 | C1-O2-C3-O4 -1°; O2-C3-C5-N6 161°; N6-C7-C8-C9 1° | 1.4 |
| 3 | C1-O2-C3-O4 1°; O2-C3-C5-N6 -22°; N6-C7-C8-C9 174° | 7.9 |
| 4 | C1-O2-C3-O4 1°; O2-C3-C5-N6 -25°; N6-C7-C8-C9 0° | 9.3 |
| 5 | C1-O2-C3-O4 1°; O2-C3-C5-N6 -22°; N6-C7-C8-C9 -114° | 14.7 |